Computed deprotonation enthalpies (isolated molecules, 298.15 K, ±0.5 kcal/mol):

CCCN=CC[N+](=O)[O-]:

| ion formed | atom | deprotonation enthalpy (kcal/mol) |
| --- | --- | --- |
| CCCN=C[CH-][N+](=O)[O-] | C | 335.9 |

CC(=O)ON=CN(C)C:

| ion formed | atom | deprotonation enthalpy (kcal/mol) |
| --- | --- | --- |
| [CH2-]C(=O)ON=CN(C)C | C | 372.1 |

NN(N)C(=O)O:

| ion formed | atom | deprotonation enthalpy (kcal/mol) |
| --- | --- | --- |
| NN(N)C(=O)[O-] | O | 339.3 |